## Calculated reaction thermochemistry (isolated molecules, 298.15 K, from a machine-learned potential, ±0.8 kcal/mol)

reaction	type	heat of reaction (kcal/mol)	ΔG (kcal/mol)	log10 K
CC(C)C1CC(N(C)C)OC1=O + chlorine (ClCl) → CC(C)C1CC(N(C)CCl)OC1=O + hydrogen chloride (Cl)	chlorination of a saturated carbon	-31.6	-30.7	22.5
CC(C)C1CC(N(C)C)OC1=O + methane (C) → CC1CC(N(C)C)OC1=O + propane (CCC)	exchange of groups with methane	4.1	2.5	-1.8
CC(C)C1CC(N(C)C)OC1=O + chlorine (ClCl) → CC(C)C1C(=O)OC(N(C)C)C1Cl + hydrogen chloride (Cl)	chlorination of a saturated carbon	-28.2	-27.5	20.2